## Bonds broken and formed, calculated (gas phase, 298.15 K, bond dissociation enthalpies in kcal/mol, ±0.5 kcal/mol)

COC(C)(F)OC + hydrogen sulfide, S -> methanethiol, CS + COC(C)(O)F: ΔH -7.1 kcal/mol
  broken: C-O in COC(C)(F)OC 88.5, S-H in hydrogen sulfide, S 90.9
  formed: C-S in methanethiol, CS 74.4, O-H in COC(C)(O)F 112.1

NCC(=O)C1CO1 + hydrogen peroxide, OO -> carboxyoxirane, O=C(O)C1CO1 + NCO: ΔH -72.4 kcal/mol
  broken: C-C in NCC(=O)C1CO1 79.0, O-O in hydrogen peroxide, OO 50.1
  formed: C-O in carboxyoxirane, O=C(O)C1CO1 109.1, C-O in NCO 92.4